Bonds broken and formed, calculated (gas phase, 298.15 K, bond dissociation enthalpies in kJ/mol, ±2 kJ/mol):

c1cc(CCC2CO2)ccn1 + hydrogen fluoride (F) → Fc1ccncc1 + ethyloxirane (CCC1CO1)
Broken: C-C in c1cc(CCC2CO2)ccn1 432, F-H in hydrogen fluoride (F) 570
Formed: C-F in Fc1ccncc1 528, C-H in ethyloxirane (CCC1CO1) 426
ΔH = 1002 - 954 = 48 kJ/mol

C#CCNC(=O)CC=C + ammonia (N) → C#CCNC(=O)CN + ethylene (C=C)
Broken: C-C in C#CCNC(=O)CC=C 408, N-H in ammonia (N) 449
Formed: C-N in C#CCNC(=O)CN 352, C-H in ethylene (C=C) 462
ΔH = 857 - 814 = 43 kJ/mol

CCc1ocnc1F + chlorine (ClCl) → Fc1ncoc1CCCl + hydrogen chloride (Cl)
Broken: C-H in CCc1ocnc1F 428, Cl-Cl in chlorine (ClCl) 242
Formed: C-Cl in Fc1ncoc1CCCl 354, H-Cl in hydrogen chloride (Cl) 431
ΔH = 670 - 785 = -115 kJ/mol